## Calculated geometry and vibrations (gas phase, Å, at the energy minimum)

### FC(F)[C@@H]1CCC[C@H]2COC[C@H]21, C9H14F2O

Harmonic vibrations (cm^-1): 48, 82, 121, 154, 195, 234, 287, 315, 348, 361, 440, 488, 548, 585, 637, 698, 722, 823, 859, 894, 900, 923, 934, 975, 986, 994, 1036, 1059, 1087, 1094, 1110, 1124, 1151, 1156, 1176, 1214, 1220, 1237, 1261, 1275, 1288, 1311, 1329, 1344, 1359, 1375, 1379, 1390, 1394, 1398, 1412, 1427, 1435, 1491, 1497, 1507, 1528, 1538, 3000, 3025, 3025, 3028, 3032, 3034, 3044, 3068, 3072, 3073, 3081, 3084, 3088, 3158
Zero-point energy: 141.5 kcal/mol
Entropy at 298.15 K (vibrations below 60 cm^-1 counted as 60): 422.3 J/(mol K)
Rotational constants (GHz): 1.312, 0.835, 0.597

26
C9H14F2O
F 1.21 1.19 -2.80
C 0.24 1.64 -1.95
F 0.75 2.74 -1.33
C -0.18 0.60 -0.94
C -1.37 1.15 -0.15
C -1.88 0.14 0.86
C -0.78 -0.21 1.85
C 0.50 -0.68 1.17
C 0.41 -2.09 0.57
O 1.18 -2.08 -0.63
C 1.90 -0.85 -0.69
C 0.98 0.17 -0.03
H -0.60 1.98 -2.57
H -0.51 -0.27 -1.52
H -2.16 1.44 -0.84
H -1.06 2.06 0.37
H -2.21 -0.76 0.33
H -2.74 0.54 1.39
H -1.12 -0.98 2.55
H -0.56 0.67 2.45
H 1.31 -0.67 1.90
H 0.80 -2.84 1.25
H -0.61 -2.36 0.31
H 2.13 -0.65 -1.73
H 2.84 -0.92 -0.13
H 1.52 1.05 0.31

### CO[C@@]1(Cl)CCC[C@H](Cl)C1, C7H12Cl2O

Harmonic vibrations (cm^-1): 99, 120, 134, 179, 201, 242, 295, 299, 331, 343, 390, 422, 447, 495, 564, 710, 760, 834, 875, 880, 908, 945, 993, 1008, 1058, 1101, 1122, 1138, 1182, 1183, 1212, 1220, 1252, 1276, 1301, 1309, 1344, 1370, 1379, 1383, 1393, 1475, 1479, 1490, 1492, 1504, 1512, 1521, 3034, 3039, 3046, 3064, 3074, 3096, 3099, 3107, 3114, 3117, 3137, 3157
Zero-point energy: 116.2 kcal/mol
Entropy at 298.15 K (vibrations below 60 cm^-1 counted as 60): 416.0 J/(mol K)
Rotational constants (GHz): 1.530, 0.614, 0.547

22
C7H12Cl2O
C -2.49 -0.39 0.79
O -1.62 0.26 -0.12
C -0.48 0.84 0.41
Cl -0.95 2.26 1.47
C 0.37 -0.10 1.25
C 0.88 -1.25 0.38
C 1.67 -0.72 -0.82
C 0.82 0.24 -1.62
Cl 1.78 0.91 -2.98
C 0.31 1.39 -0.77
H -2.04 -1.29 1.21
H -3.37 -0.66 0.22
H -2.77 0.28 1.60
H 1.21 0.47 1.64
H -0.20 -0.46 2.10
H 0.03 -1.85 0.03
H 1.50 -1.91 0.98
H 2.00 -1.54 -1.45
H 2.56 -0.20 -0.47
H -0.02 -0.28 -2.08
H -0.34 2.05 -1.35
H 1.15 1.97 -0.40

### CS(=O)(=O)/C=C/C=C\C=O, C6H8O3S

Harmonic vibrations (cm^-1): 33, 78, 100, 117, 176, 194, 218, 276, 300, 323, 367, 406, 474, 513, 541, 659, 746, 781, 828, 863, 974, 983, 988, 1008, 1021, 1029, 1151, 1177, 1219, 1262, 1320, 1354, 1382, 1401, 1451, 1461, 1462, 1620, 1679, 1738, 2979, 3060, 3162, 3165, 3178, 3187, 3194, 3198
Zero-point energy: 84.1 kcal/mol
Entropy at 298.15 K (vibrations below 60 cm^-1 counted as 60): 433.9 J/(mol K)
Rotational constants (GHz): 3.031, 0.436, 0.416

18
C6H8O3S
C 0.48 -2.76 1.54
S 1.13 -1.12 1.59
O 2.54 -1.21 1.83
O 0.30 -0.33 2.46
C 0.91 -0.54 -0.05
C 0.07 0.47 -0.30
C -0.09 1.02 -1.63
C -0.92 2.03 -1.97
C -1.80 2.75 -1.04
O -2.54 3.64 -1.41
H -0.58 -2.71 1.31
H 1.03 -3.34 0.80
H 0.64 -3.17 2.54
H 1.54 -1.01 -0.80
H -0.49 0.87 0.53
H 0.51 0.57 -2.41
H -0.97 2.37 -3.00
H -1.78 2.46 0.02

### C=CO[C@@H](/C=C/CC#N)OC(F)(F)F, C8H8F3NO2

Harmonic vibrations (cm^-1): 18, 24, 34, 55, 88, 94, 124, 165, 199, 215, 248, 322, 346, 354, 388, 447, 494, 537, 603, 628, 664, 697, 708, 727, 807, 870, 885, 896, 930, 961, 970, 1006, 1015, 1055, 1100, 1143, 1192, 1214, 1244, 1266, 1300, 1305, 1338, 1345, 1369, 1402, 1419, 1439, 1471, 1703, 1733, 2304, 3055, 3092, 3105, 3175, 3176, 3195, 3200, 3280
Zero-point energy: 97.4 kcal/mol
Entropy at 298.15 K (vibrations below 60 cm^-1 counted as 60): 507.3 J/(mol K)
Rotational constants (GHz): 0.939, 0.391, 0.308

22
C8H8F3NO2
C -2.30 2.53 -0.48
C -1.34 1.65 -0.18
O -1.61 0.58 0.63
C -0.55 -0.30 0.84
C 0.00 -0.86 -0.43
C 1.30 -0.95 -0.72
C 1.85 -1.54 -1.99
C 0.82 -2.02 -2.90
N -0.01 -2.40 -3.60
O 0.53 0.35 1.54
C 0.43 0.37 2.88
F 1.50 1.00 3.35
F 0.41 -0.86 3.40
F -0.65 1.00 3.32
H -3.30 2.41 -0.10
H -2.06 3.37 -1.11
H -0.32 1.74 -0.53
H -0.96 -1.09 1.47
H -0.75 -1.22 -1.12
H 2.03 -0.58 -0.02
H 2.46 -0.79 -2.51
H 2.52 -2.36 -1.75

### C=CO[C@@H](/C=C\CC#N)OC(F)(F)F, C8H8F3NO2

Harmonic vibrations (cm^-1): 22, 33, 36, 52, 72, 92, 126, 151, 204, 222, 248, 353, 357, 405, 438, 464, 476, 519, 550, 610, 631, 648, 692, 712, 762, 875, 889, 924, 941, 960, 961, 996, 1006, 1023, 1140, 1169, 1176, 1204, 1244, 1263, 1286, 1321, 1334, 1350, 1375, 1406, 1438, 1459, 1467, 1706, 1734, 2301, 3061, 3077, 3127, 3176, 3177, 3193, 3197, 3282
Zero-point energy: 97.4 kcal/mol
Entropy at 298.15 K (vibrations below 60 cm^-1 counted as 60): 508.1 J/(mol K)
Rotational constants (GHz): 0.776, 0.450, 0.330

22
C8H8F3NO2
C 1.14 0.59 -3.68
C 0.90 0.69 -2.39
O 0.63 -0.43 -1.63
C 0.43 -0.19 -0.28
C -0.06 -1.46 0.33
C -1.05 -1.57 1.21
C -1.87 -0.45 1.79
C -3.30 -0.74 1.72
N -4.43 -0.98 1.66
O 1.72 0.14 0.30
C 1.73 1.15 1.18
F 2.95 1.30 1.64
F 0.90 0.93 2.21
F 1.33 2.31 0.63
H 1.14 -0.37 -4.18
H 1.33 1.48 -4.26
H 0.89 1.63 -1.85
H -0.23 0.66 -0.13
H 0.47 -2.34 0.01
H -1.30 -2.56 1.58
H -1.61 -0.31 2.84
H -1.69 0.50 1.30

### CNc1nc(NO)cn1/C=C/C(=O)O, C7H10N4O3

Harmonic vibrations (cm^-1): 44, 56, 71, 93, 119, 142, 156, 173, 202, 236, 258, 288, 296, 343, 410, 429, 482, 538, 595, 597, 619, 623, 664, 712, 726, 750, 757, 846, 874, 909, 980, 984, 1037, 1057, 1080, 1146, 1154, 1178, 1182, 1224, 1278, 1319, 1347, 1376, 1395, 1406, 1458, 1467, 1479, 1494, 1520, 1552, 1636, 1678, 1696, 1789, 3039, 3123, 3160, 3205, 3232, 3319, 3512, 3608, 3778, 3828
Zero-point energy: 116.8 kcal/mol
Entropy at 298.15 K (vibrations below 60 cm^-1 counted as 60): 498.5 J/(mol K)
Rotational constants (GHz): 0.923, 0.371, 0.266

24
C7H10N4O3
C 2.31 -1.64 2.11
N 1.31 -1.49 1.07
C 0.81 -0.23 0.89
N 1.04 0.79 1.67
C 0.28 1.81 1.13
N 0.38 3.07 1.73
O -0.75 3.86 1.35
C -0.41 1.43 0.03
N -0.07 0.07 -0.13
C -0.58 -0.82 -1.05
C -1.41 -0.52 -2.06
C -1.85 -1.61 -2.92
O -1.53 -2.77 -2.83
O -2.70 -1.17 -3.88
H 3.20 -1.03 1.93
H 1.88 -1.34 3.06
H 2.60 -2.69 2.16
H 1.54 -1.97 0.21
H 0.34 2.97 2.74
H -0.34 4.64 0.97
H -1.09 1.94 -0.61
H -0.28 -1.85 -0.91
H -1.76 0.48 -2.26
H -2.93 -1.94 -4.40